Bond lengths and angles, calculated (isolated molecules, atoms numbered as in the SMILES, hydrogens last)

O=[N+]([O-])[SiH2]OCCCl

bond: length (Å)
- O1=N2: 1.227
- N2-O3: 1.233
- N2-Si4: 1.846
- Si4-O5: 1.609
- O5-C6: 1.415
- C6-C7: 1.508
- C7-Cl8: 1.786

angle: value (degrees)
- O1-N2-O3: 124.5
- O1-N2-Si4: 122.9
- O3-N2-Si4: 112.5
- N2-Si4-O5: 110.2
- Si4-O5-C6: 133.5
- O5-C6-C7: 113.1
- C6-C7-Cl8: 110.5

CO[C@@]1(N)C[C@H]1OC(F)(F)F

bond: length (Å)
- C1-O2: 1.419
- O2-C3: 1.391
- C3-N4: 1.421
- C3-C5: 1.492
- C5-C6: 1.511
- C6-O7: 1.411
- O7-C8: 1.342
- C8-F9: 1.337
- C8-F10: 1.335
- C8-F11: 1.321
- C6-C3: 1.499

angle: value (degrees)
- C1-O2-C3: 113.1
- O2-C3-N4: 119.4
- O2-C3-C5: 113.8
- O2-C3-C6: 117.5
- N4-C3-C5: 117.0
- N4-C3-C6: 115.0
- C5-C3-C6: 60.7
- C3-C5-C6: 59.9
- C5-C6-O7: 118.4
- C5-C6-C3: 59.4
- O7-C6-C3: 115.8
- C6-O7-C8: 115.2
- O7-C8-F9: 112.4
- O7-C8-F10: 113.0

CCCc1ccncc1

bond: length (Å)
- C1-C2: 1.521
- C2-C3: 1.529
- C3-C4: 1.500
- C4:C5: 1.392
- C5:C6: 1.389
- C6:N7: 1.335
- N7:C8: 1.335
- C8:C9: 1.389
- C9:C4: 1.392

angle: value (degrees)
- C1-C2-C3: 111.9
- C2-C3-C4: 112.1
- C3-C4-C5: 121.6
- C3-C4-C9: 121.5
- C5-C4-C9: 116.9
- C4-C5-C6: 119.5
- C5-C6-N7: 123.9
- C6-N7-C8: 116.4
- N7-C8-C9: 123.9
- C8-C9-C4: 119.5

CC(=O)NCOC(=O)/C=C\CC#N

bond: length (Å)
- C1-C2: 1.506
- C2=O3: 1.213
- C2-N4: 1.374
- N4-C5: 1.418
- C5-O6: 1.446
- O6-C7: 1.339
- C7=O8: 1.213
- C7-C9: 1.478
- C9=C10: 1.336
- C10-C11: 1.504
- C11-C12: 1.464
- C12#N13: 1.156

angle: value (degrees)
- C1-C2-O3: 122.8
- C1-C2-N4: 115.1
- O3-C2-N4: 122.1
- C2-N4-C5: 121.1
- N4-C5-O6: 112.7
- C5-O6-C7: 114.4
- O6-C7-O8: 123.2
- O6-C7-C9: 110.3
- O8-C7-C9: 126.5
- C7-C9-C10: 125.0
- C9-C10-C11: 126.6
- C10-C11-C12: 110.9
- C11-C12-N13: 178.9

O=C(/C=C\CF)CF

bond: length (Å)
- O1=C2: 1.218
- C2-C3: 1.469
- C3=C4: 1.341
- C4-C5: 1.492
- C5-F6: 1.388
- C2-C7: 1.515
- C7-F8: 1.380

angle: value (degrees)
- O1-C2-C3: 123.1
- O1-C2-C7: 117.7
- C3-C2-C7: 119.2
- C2-C3-C4: 121.5
- C3-C4-C5: 126.5
- C4-C5-F6: 108.3
- C2-C7-F8: 112.5